# Computed geometry (isolated molecules, Å, at the energy minimum)

29
C7H15N2O3PS
H -1.0854 -2.8663 1.9630
H -0.6473 2.6036 -3.4776
H 1.8069 1.6114 -0.6197
C -0.5060 -3.6074 1.4176
S -0.9673 -0.6157 -0.2370
C -0.2988 2.4084 -2.4690
C 0.1597 2.6600 0.4932
P 0.9368 -2.8820 0.5617
C 0.9559 1.4148 0.0288
H 0.5642 3.6215 0.1860
C -0.2697 0.9233 -0.7667
C 1.6115 -1.8516 1.9088
O -1.2689 2.9078 -1.5487
H 1.2595 0.7437 0.8270
O -1.1759 -0.5328 1.1750
H -0.0421 2.6757 1.5609
H 0.8633 -1.1873 2.3370
N 0.2266 -1.6989 -0.4947
H -0.9902 0.5278 -2.5868
H -0.1310 -4.3627 2.1097
H 2.4614 -1.2788 1.5415
O -2.0586 -0.8893 -1.1220
H -1.1425 -4.1054 0.6877
H 0.6624 2.9000 -2.3016
H 0.3356 -1.8976 -1.4793
C -1.0608 2.2144 -0.3399
H 1.9727 -2.5308 2.6823
N -0.1617 0.9845 -2.2128
H -2.0102 2.1095 0.1756
SMILES: CP(C)NS(=O)(=O)[C@]12CC[C@H]1OCN2

29
C7H15N2O3PS
H 1.3929 -1.6122 -3.5454
H -1.2742 -0.0453 -1.2730
C -1.6130 0.0747 1.8309
H 3.9599 -0.3623 -0.7033
O 1.3830 1.3541 1.3722
H -0.0662 -1.7841 -2.5796
O 0.7701 1.4168 -1.0193
H -0.7792 2.9318 1.2403
H 3.8741 -0.8287 -2.4036
H -2.9025 -1.6722 0.3258
C 3.3046 -0.4131 -1.5713
H 0.6686 -0.1685 -2.8074
N -1.7829 -0.0167 -0.3990
H -1.2827 -2.1252 -0.2943
C -1.1355 0.7762 0.6086
C -1.4451 2.0939 1.4164
S 0.6603 0.7978 0.2702
H 0.9778 -1.2985 0.9235
H -2.4843 2.3893 1.3016
H 2.9587 0.5859 -1.8273
P 1.9269 -1.5582 -1.2149
O -1.3148 -1.2932 1.5929
C 0.8678 -1.2295 -2.6692
H -0.1460 1.2775 3.0071
C -1.1914 1.2509 2.7295
N 1.0701 -0.7707 0.0663
H -1.8357 1.4448 3.5803
C -1.8551 -1.3807 0.2531
H -2.7063 0.1655 1.7889
SMILES: CP(C)NS(=O)(=O)[C@]12CC[C@@H]1OCN2

18
C6H9ClN2
C 1.7092 -2.9002 -0.5588
C 0.3184 1.0787 -1.3079
H 0.4579 0.6237 -2.2891
H 1.2937 1.3695 -0.9115
H -0.3847 -1.7226 0.4318
Cl 0.1148 2.5408 1.6780
H -0.2897 1.9716 -1.4149
H 1.9243 -0.9691 -1.4660
C 0.1764 -1.0824 -0.2383
N 2.0471 -3.9915 -0.3550
H -2.0875 -0.2200 0.6441
H -1.9470 1.4059 -0.0175
C 1.3059 -1.5622 -0.8114
C -1.3920 0.6042 0.4671
C -0.8894 1.0735 1.8206
H -1.7236 1.3212 2.4718
N -0.3614 0.1447 -0.4361
H -0.2721 0.3140 2.2931
SMILES: CN(/C=C/C#N)CCCl

23
C6H15NSi
H -2.7718 0.4590 0.0596
C 2.1098 0.0514 -0.4107
C -0.6685 1.0230 0.4359
H -1.5346 2.0146 -1.9525
H 3.1191 -0.2589 -0.1460
H -0.1016 1.2859 1.3321
H -2.4585 0.6861 1.7869
H 1.9989 -0.0249 -1.5044
H 0.5746 2.8927 -1.2189
H 2.3520 -2.4778 0.2826
C -0.2027 -0.3836 -0.0325
Si -0.7601 2.4440 -0.7676
C -2.0213 0.3660 0.8449
H 1.9857 1.0944 -0.1261
H 1.2463 -2.3723 -1.1038
H -0.4041 -0.5210 -1.1108
H 0.6273 -2.7858 0.5088
H -1.4536 3.5928 -0.1467
H -1.8764 -1.8495 0.3915
C 1.3528 -2.1746 -0.0253
C -1.3264 -1.0101 0.8119
H -0.9356 -1.2779 1.7930
N 1.1485 -0.7736 0.2981
SMILES: CN(C)[C@H]1CC[C@@H]1[SiH3]

23
C7H14OSi
H 2.3780 -0.4243 -2.2348
H -0.7094 -2.9390 1.3239
H -0.6233 2.2068 0.1366
C 0.8463 0.0411 -0.8378
C 0.8844 1.4626 -1.1764
H -2.7723 -0.8661 0.6683
H 0.9820 -2.7510 0.8696
C -2.0994 -0.3722 -0.0349
Si -0.3197 -0.6726 0.4563
C 0.0225 0.0882 2.1306
C 1.6871 -0.7915 -1.4828
H -2.3600 0.6856 -0.0566
H -0.2445 -3.0164 -0.3737
C 0.1140 2.4085 -0.6255
H 1.7119 -1.8529 -1.2813
H -0.1849 1.1576 2.1582
H -2.2946 -0.7803 -1.0275
H 1.0674 -0.0530 2.4094
H -0.5952 -0.3898 2.8929
H 0.8074 3.8761 -1.6137
C -0.0404 -2.5153 0.5729
H 1.5999 1.7658 -1.9391
O 0.1428 3.7321 -0.9347
SMILES: C=C(/C=C/O)[Si](C)(C)C